Calculated reaction thermochemistry (isolated molecules, 298.15 K, ±0.6 kcal/mol)

{"reaction": "COCC(=O)C=CO + hydrogen chloride, Cl -> COCC(=O)C(Cl)CO", "reaction_enthalpy_kcal_per_mol": 2.1}
{"reaction": "COCC(=O)C=CO + methane, C -> CCOC + O=CC=CO", "reaction_enthalpy_kcal_per_mol": 7.6}
{"reaction": "COCC(=O)C=CO + hydrogen, [H][H] -> COCC(=O)CCO", "reaction_enthalpy_kcal_per_mol": -16.0}
{"reaction": "COCC(=O)C=CO + methanol, CO -> COCC(O)(C=CO)OC", "reaction_enthalpy_kcal_per_mol": 0.4}
{"reaction": "Cc1cccc(NO)c1 + nitric acid, O[N+](=O)[O-] -> Cc1cc(NO)cc([N+](=O)[O-])c1 + water, O", "reaction_enthalpy_kcal_per_mol": -31.1}
{"reaction": "Cc1cccc(NO)c1 + chlorine, ClCl -> ONc1cccc(CCl)c1 + hydrogen chloride, Cl", "reaction_enthalpy_kcal_per_mol": -27.4}
{"reaction": "Cc1cccc(NO)c1 + chlorine, ClCl -> Cc1ccc(Cl)c(NO)c1 + hydrogen chloride, Cl", "reaction_enthalpy_kcal_per_mol": -29.9}
{"reaction": "Cc1cccc(NO)c1 + chlorine, ClCl -> Cc1cc(Cl)cc(NO)c1 + hydrogen chloride, Cl", "reaction_enthalpy_kcal_per_mol": -29.8}
{"reaction": "CCC(=O)NCC#N + water, O -> propionic acid, CCC(=O)O + N#CCN", "reaction_enthalpy_kcal_per_mol": 2.7}
{"reaction": "CCC(=O)NCC#N + chlorine, ClCl -> N#CCNC(=O)CCCl + hydrogen chloride, Cl", "reaction_enthalpy_kcal_per_mol": -28.2}
{"reaction": "CCC(=O)NCC#N + methane, C -> ethane, CC + CC(=O)NCC#N", "reaction_enthalpy_kcal_per_mol": 2.7}
{"reaction": "CCC(=O)NCC#N + water, O -> CCC(=O)NCC(N)=O", "reaction_enthalpy_kcal_per_mol": -22.9}
{"reaction": "NC(=O)c1ccc(S)nc1 + methane, C -> Cc1ccc(S)nc1 + formamide, NC=O", "reaction_enthalpy_kcal_per_mol": 7.9}
{"reaction": "NC(=O)c1ccc(S)nc1 + nitric acid, O[N+](=O)[O-] -> NC(=O)c1ccc(S)nc1[N+](=O)[O-] + water, O", "reaction_enthalpy_kcal_per_mol": -24.7}
{"reaction": "NC(=O)c1ccc(S)nc1 + water, O -> ammonia, N + O=C(O)c1ccc(S)nc1", "reaction_enthalpy_kcal_per_mol": 0.0}
{"reaction": "NC(=O)c1ccc(S)nc1 + chlorine, ClCl -> NC(=O)c1cnc(S)cc1Cl + hydrogen chloride, Cl", "reaction_enthalpy_kcal_per_mol": -26.1}
{"reaction": "C#CC=CC(=O)OCC#C + hydrogen bromide, Br -> C#CCOC(=O)CC(Br)C#C", "reaction_enthalpy_kcal_per_mol": -10.9}
{"reaction": "C#CC=CC(=O)OCC#C + hydrogen bromide, Br -> C#CCOC(=O)C(Br)CC#C", "reaction_enthalpy_kcal_per_mol": -10.6}
{"reaction": "C#CC=CC(=O)OCC#C + 1,3-butadiene, C=CC=C -> C#CCOC(=O)C1CC=CCC1C#C", "reaction_enthalpy_kcal_per_mol": -36.9}
{"reaction": "C#CC=CC(=O)OCC#C + hydrogen, [H][H] -> C#CCOC(=O)C=CC=C", "reaction_enthalpy_kcal_per_mol": -43.7}
{"reaction": "CSCNC(=O)OCOC(C)=O + water, O -> acetic acid, CC(=O)O + CSCNC(=O)OCO", "reaction_enthalpy_kcal_per_mol": -1.9}
{"reaction": "CSCNC(=O)OCOC(C)=O + water, O -> CC(=O)OCOC(=O)O + CSCN", "reaction_enthalpy_kcal_per_mol": 9.1}
{"reaction": "CSCNC(=O)OCOC(C)=O + hydrogen peroxide, OO -> CC(=O)OCOC(=O)NCS(C)=O + water, O", "reaction_enthalpy_kcal_per_mol": -52.1}
{"reaction": "CSCNC(=O)OCOC(C)=O + chlorine, ClCl -> CSC(Cl)NC(=O)OCOC(C)=O + hydrogen chloride, Cl", "reaction_enthalpy_kcal_per_mol": -27.6}
{"reaction": "CCC=CCCCl + chlorine, ClCl -> CCC=CCC(Cl)Cl + hydrogen chloride, Cl", "reaction_enthalpy_kcal_per_mol": -27.6}
{"reaction": "CCC=CCCCl + water, O -> CCC=CCCO + hydrogen chloride, Cl", "reaction_enthalpy_kcal_per_mol": 5.2}
{"reaction": "CCC=CCCCl + 1,3-butadiene, C=CC=C -> CCC1CC=CCC1CCCl", "reaction_enthalpy_kcal_per_mol": -37.7}
{"reaction": "CCC=CCCCl + methane, C -> CCC=CCC + chloromethane, CCl", "reaction_enthalpy_kcal_per_mol": 4.7}
{"reaction": "CC(=O)c1ccc2ccc(C)nc2c1 + hydrogen cyanide, C#N -> Cc1ccc2ccc(C(C)(O)C#N)cc2n1", "reaction_enthalpy_kcal_per_mol": -7.4}
{"reaction": "CC(=O)c1ccc2ccc(C)nc2c1 + nitric acid, O[N+](=O)[O-] -> CC(=O)c1ccc2c([N+](=O)[O-])cc(C)nc2c1 + water, O", "reaction_enthalpy_kcal_per_mol": -24.8}
{"reaction": "CC(=O)c1ccc2ccc(C)nc2c1 + chlorine, ClCl -> CC(=O)c1ccc2ccc(CCl)nc2c1 + hydrogen chloride, Cl", "reaction_enthalpy_kcal_per_mol": -26.3}
{"reaction": "CC(=O)c1ccc2ccc(C)nc2c1 + hydrogen, [H][H] -> Cc1ccc2ccc(C(C)O)cc2n1", "reaction_enthalpy_kcal_per_mol": -12.2}